Proton affinities, computed (isolated molecules, 298.15 K, ±2 kJ/mol)

COC(=O)C(O)CC(C)=O:

ion formed	atom	proton affinity (kJ/mol)
COC(=O)C(O)CC(C)=[OH+]	O	881

NC(C(=O)NCO)C(F)(F)F:

ion formed	atom	proton affinity (kJ/mol)
[NH3+]C(C(=O)NCO)C(F)(F)F	N	873
NC(C(=[OH+])NCO)C(F)(F)F	O	872

O=CN(CBr)COC(F)(F)F:

ion formed	atom	proton affinity (kJ/mol)
[OH+]=CN(CBr)COC(F)(F)F	O	817